Electron affinities of radicals, computed (isolated molecules, 298.15 K, ±0.5 kcal/mol):

{"radical": "[O]N=C(Cl)COc1ccccc1", "anion": "[O-]N=C(Cl)COc1ccccc1", "electron_affinity_kcal_per_mol": 57.1}